Computed positions (Å), relaxed molecules. Atoms in the order of the SMILES, hydrogens last

| atom | x (Å) | y (Å) | z (Å) |
| --- | --- | --- | --- |
| N1 | -0.644 | -2.037 | -2.557 |
| C2 | -0.667 | -1.466 | -1.296 |
| C3 | 0.046 | -0.395 | -0.907 |
| C4 | -0.099 | 0.186 | 0.407 |
| C5 | 0.578 | 1.253 | 0.857 |
| C6 | 0.371 | 1.815 | 2.214 |
| F7 | 1.544 | 1.712 | 2.970 |
| H8 | 0.155 | -1.803 | -3.121 |
| H9 | -0.861 | -3.018 | -2.591 |
| H10 | -1.378 | -1.915 | -0.614 |
| H11 | 0.755 | 0.059 | -1.591 |
| H12 | -0.818 | -0.287 | 1.071 |
| H13 | 1.308 | 1.743 | 0.224 |
| H14 | -0.410 | 1.275 | 2.747 |
| H15 | 0.121 | 2.876 | 2.185 |

Bonds of each atom but hydrogen, with their lengths:
N1: C2 1.384, H8 1.006, H9 1.005
C2: N1 1.384, C3 1.344, H10 1.083
C3: C2 1.344, C4 1.444, H11 1.085
C4: C3 1.444, C5 1.341, H12 1.087
C5: C4 1.341, C6 1.483, H13 1.083
C6: C5 1.483, F7 1.399, H14 1.089, H15 1.090
F7: C6 1.399

Double bonds: C2=C3, C4=C5

C2=C3 E: N1 and C4 on opposite sides
C4=C5 E: C3 and C6 on opposite sides

SMILES: N/C=C/C=C/CF


| atom | x (Å) | y (Å) | z (Å) |
| --- | --- | --- | --- |
| O1 | -1.868 | 0.943 | -0.764 |
| C2 | -1.781 | 0.430 | 0.317 |
| O3 | -2.805 | 0.320 | 1.179 |
| C4 | -0.520 | -0.155 | 0.914 |
| N5 | 0.577 | -0.128 | -0.016 |
| C6 | 1.281 | 1.090 | -0.201 |
| F7 | 2.205 | 1.277 | 0.820 |
| C8 | 0.865 | -1.279 | -0.692 |
| O9 | 0.252 | -2.312 | -0.572 |
| O10 | 1.920 | -1.135 | -1.518 |
| H11 | -3.575 | 0.716 | 0.751 |
| H12 | -0.717 | -1.181 | 1.211 |
| H13 | -0.264 | 0.411 | 1.810 |
| H14 | 0.585 | 1.924 | -0.156 |
| H15 | 1.818 | 1.077 | -1.140 |
| H16 | 2.025 | -1.994 | -1.942 |

Bonds of each atom but hydrogen, with their lengths:
O1: C2 1.200
C2: O1 1.200, O3 1.343, C4 1.513
O3: C2 1.343, H11 0.966
C4: C2 1.513, N5 1.438, H12 1.086, H13 1.090
N5: C4 1.438, C6 1.419, C8 1.366
C6: N5 1.419, F7 1.390, H14 1.087, H15 1.082
F7: C6 1.390
C8: N5 1.366, O9 1.207, O10 1.348
O9: C8 1.207
O10: C8 1.348, H16 0.964

Double bonds: O1=C2, C8=O9

SMILES: O=C(O)CN(CF)C(=O)O


| atom | x (Å) | y (Å) | z (Å) |
| --- | --- | --- | --- |
| C1 | 2.269 | -0.002 | 0.140 |
| N2 | 1.049 | 0.033 | 0.932 |
| C3 | 1.293 | 0.319 | 2.292 |
| C4 | 0.433 | 0.038 | 3.279 |
| S5 | -1.109 | -0.767 | 3.095 |
| C6 | 0.031 | 0.883 | 0.327 |
| C7 | -0.650 | 0.249 | -0.858 |
| C8 | -0.622 | -1.120 | -1.096 |
| C9 | -1.322 | -1.631 | -2.185 |
| N10 | -2.034 | -0.886 | -3.032 |
| C11 | -2.053 | 0.430 | -2.796 |
| C12 | -1.385 | 1.035 | -1.743 |
| H13 | 2.770 | 0.976 | 0.114 |
| H14 | 2.031 | -0.292 | -0.881 |
| H15 | 2.955 | -0.735 | 0.557 |
| H16 | 2.248 | 0.771 | 2.540 |
| H17 | 0.672 | 0.316 | 4.293 |
| H18 | -0.867 | -1.222 | 1.858 |
| H19 | -0.727 | 1.096 | 1.083 |
| H20 | 0.458 | 1.849 | 0.021 |
| H21 | -0.057 | -1.776 | -0.450 |
| H22 | -1.308 | -2.694 | -2.385 |
| H23 | -2.632 | 1.026 | -3.490 |
| H24 | -1.440 | 2.109 | -1.612 |

Bonds of each atom but hydrogen, with their lengths:
C1: N2 1.455, H13 1.099, H14 1.088, H15 1.087
N2: C1 1.455, C3 1.411, C6 1.458
C3: N2 1.411, C4 1.339, H16 1.085
C4: C3 1.339, S5 1.749, H17 1.078
S5: C4 1.749, H18 1.340
C6: N2 1.458, C7 1.507, H19 1.092, H20 1.100
C7: C6 1.507, C8 1.390, C12 1.393
C8: C7 1.390, C9 1.392, H21 1.080
C9: C8 1.392, N10 1.334, H22 1.082
N10: C9 1.334, C11 1.337
C11: N10 1.337, C12 1.386, H23 1.083
C12: C7 1.393, C11 1.386, H24 1.083

Double bond: C3=C4
Aromatic bonds: C7:C8, C7:C12, C8:C9, C9:N10, N10:C11, C11:C12

C3=C4 Z: N2 and S5 on the same side

SMILES: CN(/C=C\S)Cc1ccncc1


| atom | x (Å) | y (Å) | z (Å) |
| --- | --- | --- | --- |
| C1 | -0.828 | -1.628 | -2.651 |
| C2 | -0.462 | -2.471 | -1.654 |
| O3 | -0.086 | -1.774 | -0.551 |
| C4 | -0.216 | -0.450 | -0.859 |
| C5 | 0.126 | 0.479 | 0.190 |
| N6 | 0.017 | 1.752 | 0.033 |
| N7 | 0.536 | 2.376 | 1.171 |
| C8 | 0.497 | 1.404 | 2.275 |
| C9 | 0.713 | 0.094 | 1.524 |
| C10 | -0.666 | -0.307 | -2.138 |
| H11 | -1.167 | -1.913 | -3.632 |
| H12 | -0.414 | -3.541 | -1.571 |
| H13 | 0.019 | 3.227 | 1.337 |
| H14 | -0.482 | 1.400 | 2.766 |
| H15 | 1.268 | 1.624 | 3.007 |
| H16 | 1.775 | -0.136 | 1.406 |
| H17 | 0.224 | -0.763 | 1.979 |
| H18 | -0.853 | 0.628 | -2.632 |

Bonds of each atom but hydrogen, with their lengths:
C1: C2 1.356, C10 1.426, H11 1.076
C2: C1 1.356, O3 1.358, H12 1.074
O3: C2 1.358, C4 1.366
C4: O3 1.366, C5 1.442, C10 1.363
C5: C4 1.442, N6 1.287, C9 1.507
N6: C5 1.287, N7 1.398
N7: N6 1.398, C8 1.471, H13 1.009
C8: N7 1.471, C9 1.525, H14 1.095, H15 1.086
C9: C5 1.507, C8 1.525, H16 1.093, H17 1.087
C10: C1 1.426, C4 1.363, H18 1.074

Double bond: C5=N6
Aromatic bonds: C1:C2, C1:C10, C2:O3, O3:C4, C4:C10

SMILES: c1coc(C2=NNCC2)c1